Bond strengths, calculated (isolated molecules, 298.15 K, machine-learned potential, ±2 kJ/mol):

COC(=O)c1ccc(CN)nc1:

bond: radicals formed; bond dissociation enthalpy (kJ/mol)
C-N: [CH2]c1ccc(C(=O)OC)cn1 + [NH2]; 311.4
C-H: COC(=O)c1ccc([CH]N)nc1 + [H]; 312.2
C-O: [CH3] + NCc1ccc(C([O])=O)cn1; 369.6
C-C: COC(=O)c1cc[c]nc1 + [CH2]N; 388.4
C-H: [CH2]OC(=O)c1ccc(CN)nc1 + [H]; 415.9
N-H: COC(=O)c1ccc(C[NH])nc1 + [H]; 419.4
C-O: C[O] + NCc1ccc([C]=O)cn1; 422.0
C-H: COC(=O)c1[c]nc(CN)cc1 + [H]; 451.8
C-C: CO[C]=O + NCc1cc[c]cn1; 453.3
C-H: COC(=O)c1c[c]c(CN)nc1 + [H]; 473.5
C-H: COC(=O)c1[c]cc(CN)nc1 + [H]; 473.6

COC(=O)c1ccc(CO)nc1:

C-H: COC(=O)c1ccc([CH]O)nc1 + [H]; 327.1
C-O: [CH2]c1ccc(C(=O)OC)cn1 + [OH]; 351.6
C-O: [CH3] + [O]C(=O)c1ccc(CO)nc1; 372.6
C-C: COC(=O)c1cc[c]nc1 + [CH2]O; 410.7
C-H: [CH2]OC(=O)c1ccc(CO)nc1 + [H]; 416.2
C-O: C[O] + O=[C]c1ccc(CO)nc1; 423.7
O-H: COC(=O)c1ccc(C[O])nc1 + [H]; 445.7
C-C: CO[C]=O + OCc1cc[c]cn1; 454.5
C-H: COC(=O)c1[c]nc(CO)cc1 + [H]; 457.4
C-H: COC(=O)c1c[c]c(CO)nc1 + [H]; 475.4
C-H: COC(=O)c1[c]cc(CO)nc1 + [H]; 476.0

COC(=O)c1ccc(Cc2ccccc2)nc1:

C-H: COC(=O)c1ccc([CH]c2ccccc2)nc1 + [H]; 340.8
C-C: COC(=O)c1cc[c]nc1 + [CH2]c1ccccc1; 367.7
C-O: [CH3] + [O]C(=O)c1ccc(Cc2ccccc2)nc1; 369.9
C-C: [CH2]c1ccc(C(=O)OC)cn1 + [c]1ccccc1; 382.5
C-H: [CH2]OC(=O)c1ccc(Cc2ccccc2)nc1 + [H]; 415.7
C-O: C[O] + O=[C]c1ccc(Cc2ccccc2)nc1; 422.1
C-H: COC(=O)c1[c]nc(Cc2ccccc2)cc1 + [H]; 452.0
C-C: CO[C]=O + [c]1ccc(Cc2ccccc2)nc1; 453.4
C-H: COC(=O)c1ccc(Cc2[c]cccc2)nc1 + [H]; 470.4
C-H: COC(=O)c1ccc(Cc2c[c]ccc2)nc1 + [H]; 470.7
C-H: COC(=O)c1ccc(Cc2cc[c]cc2)nc1 + [H]; 472.2
C-H: COC(=O)c1c[c]c(Cc2ccccc2)nc1 + [H]; 473.5
C-H: COC(=O)c1[c]cc(Cc2ccccc2)nc1 + [H]; 473.8

COC(=O)c1ccc(F)cn1:

C-O: [CH3] + [O]C(=O)c1ccc(F)cn1; 367.8
C-H: [CH2]OC(=O)c1ccc(F)cn1 + [H]; 415.1
C-O: C[O] + O=[C]c1ccc(F)cn1; 421.3
C-C: CO[C]=O + Fc1cc[c]nc1; 424.2
C-H: COC(=O)c1ccc(F)[c]n1 + [H]; 453.2
C-H: COC(=O)c1[c]cc(F)cn1 + [H]; 480.5
C-H: COC(=O)c1c[c]c(F)cn1 + [H]; 481.2
C-F: COC(=O)c1cc[c]cn1 + [F]; 526.4

COC(=O)c1ccc(N(C)C)cn1:

C-N: C[N]c1ccc(C(=O)OC)nc1 + [CH3]; 297.7
C-O: [CH3] + CN(C)c1ccc(C([O])=O)nc1; 361.6
C-H: [CH2]N(C)c1ccc(C(=O)OC)nc1 + [H]; 377.9
C-N: COC(=O)c1cc[c]cn1 + C[N]C; 404.3
C-H: [CH2]OC(=O)c1ccc(N(C)C)cn1 + [H]; 413.3
C-O: C[O] + CN(C)c1ccc([C]=O)nc1; 416.4
C-C: CO[C]=O + CN(C)c1cc[c]nc1; 430.3
C-H: COC(=O)c1ccc(N(C)C)[c]n1 + [H]; 436.1
C-H: COC(=O)c1c[c]c(N(C)C)cn1 + [H]; 465.0
C-H: COC(=O)c1[c]cc(N(C)C)cn1 + [H]; 477.4

COC(=O)c1ccc(N)cn1:

C-O: [CH3] + Nc1ccc(C([O])=O)nc1; 363.0
N-H: COC(=O)c1ccc([NH])cn1 + [H]; 386.3
C-H: [CH2]OC(=O)c1ccc(N)cn1 + [H]; 413.7
C-O: C[O] + Nc1ccc([C]=O)nc1; 417.4
C-C: CO[C]=O + Nc1cc[c]nc1; 429.2
C-N: COC(=O)c1cc[c]cn1 + [NH2]; 442.9
C-H: COC(=O)c1ccc(N)[c]n1 + [H]; 444.8
C-H: COC(=O)c1c[c]c(N)cn1 + [H]; 472.4
C-H: COC(=O)c1[c]cc(N)cn1 + [H]; 478.9

COC(=O)c1ccc(N)nc1:

C-O: [CH3] + Nc1ccc(C([O])=O)cn1; 367.1
N-H: COC(=O)c1ccc([NH])nc1 + [H]; 404.5
C-H: [CH2]OC(=O)c1ccc(N)nc1 + [H]; 414.7
C-O: C[O] + Nc1ccc([C]=O)cn1; 418.8
C-N: COC(=O)c1cc[c]nc1 + [NH2]; 447.5
C-H: COC(=O)c1[c]nc(N)cc1 + [H]; 453.3
C-C: CO[C]=O + Nc1cc[c]cn1; 463.1
C-H: COC(=O)c1c[c]c(N)nc1 + [H]; 473.7
C-H: COC(=O)c1[c]cc(N)nc1 + [H]; 475.0

COC(=O)c1ccc(OC(C)=O)nc1:

C-O: COC(=O)c1ccc([O])nc1 + C[C]=O; 338.8
C-O: [CH3] + CC(=O)Oc1ccc(C([O])=O)cn1; 371.3
C-C: COC(=O)c1ccc(O[C]=O)nc1 + [CH3]; 386.3
C-O: COC(=O)c1cc[c]nc1 + CC([O])=O; 412.3
C-H: [CH2]C(=O)Oc1ccc(C(=O)OC)cn1 + [H]; 413.0
C-H: [CH2]OC(=O)c1ccc(OC(C)=O)nc1 + [H]; 416.9
C-O: C[O] + CC(=O)Oc1ccc([C]=O)cn1; 422.8
C-C: CO[C]=O + CC(=O)Oc1cc[c]cn1; 454.8
C-H: COC(=O)c1[c]nc(OC(C)=O)cc1 + [H]; 457.0
C-H: COC(=O)c1[c]cc(OC(C)=O)nc1 + [H]; 476.7
C-H: COC(=O)c1c[c]c(OC(C)=O)nc1 + [H]; 476.9